Reaction energies (computed, isolated molecules, 298.15 K, machine-learned potential, ±3 kJ/mol):

reaction	type	ΔH (kJ/mol)	ΔG (kJ/mol)
CC(CC(=O)O)C(=O)NCC#N + O -> CC(CC(=O)O)C(=O)O + N#CCN	hydrolysis of the C(=O)-N bond	23.1	14.6
CC(CC(=O)O)C(=O)NCC#N -> CC(C)C(=O)NCC#N + O=C=O	loss of carbon dioxide	-17.1	-65.5
CC(CC(=O)O)C(=O)NCC#N + O -> CC(CC(=O)O)C(=O)NCC(N)=O	addition of water to the C≡N bond	-90.4	-41.7
CC(CC(=O)O)C(=O)NCC#N + ClCl -> N#CCNC(=O)C(CCl)CC(=O)O + Cl	chlorination of a saturated carbon	-117.3	-114.7
CC(CC(=O)O)C(=O)NCC#N + C -> CC(=O)O + CC(C)C(=O)NCC#N	exchange of groups with methane	20.9	6.0
CC(CC(=O)O)C(=O)NCC#N + CN -> CNC(=O)CC(C)C(=O)NCC#N + O	condensation of the acid with methylamine	-40.3	-36.2
CC(CC(=O)O)C(=O)NCC#N + ClCl -> CC(C(=O)NCC#N)C(Cl)C(=O)O + Cl	chlorination of a saturated carbon	-102.7	-99.3
CC(CC(=O)O)C(=O)NCC#N + CO -> COC(=O)CC(C)C(=O)NCC#N + O	esterification with methanol	-24.8	-18.7